Computed bond dissociation enthalpies (isolated molecules, 298.15 K, some bonds left out, machine-learned potential, ±0.6 kcal/mol)

**COc1nc(Cl)cc(C(C)=O)n1**

bond	radicals formed	bond dissociation enthalpy (kcal/mol)
C-H	COc1nc(Cl)[c]c(C(C)=O)n1 + hydrogen atom ([H])	119.0
C-O	methoxy radical (C[O]) + CC(=O)c1cc(Cl)n[c]n1	108.9
C-H	[CH2]Oc1nc(Cl)cc(C(C)=O)n1 + hydrogen atom ([H])	99.3
C-H	[CH2]C(=O)c1cc(Cl)nc(OC)n1 + hydrogen atom ([H])	95.3
C-C	COc1n[c]cc(Cl)n1 + acetyl radical (C[C]=O)	92.6
C-Cl	COc1n[c]cc(C(C)=O)n1 + chlorine atom ([Cl])	92.6
C-C	COc1nc(Cl)cc([C]=O)n1 + methyl radical ([CH3])	89.8
C-O	methyl radical ([CH3]) + CC(=O)c1cc(Cl)nc([O])n1	81.0

**COc1nc(F)cc(C(C)=O)n1**

bond	radicals formed	bond dissociation enthalpy (kcal/mol)
C-F	COc1n[c]cc(C(C)=O)n1 + fluorine atom ([F])	126.6
C-H	COc1nc(F)[c]c(C(C)=O)n1 + hydrogen atom ([H])	119.7
C-O	methoxy radical (C[O]) + CC(=O)c1cc(F)n[c]n1	109.0
C-H	[CH2]Oc1nc(F)cc(C(C)=O)n1 + hydrogen atom ([H])	99.3
C-H	[CH2]C(=O)c1cc(F)nc(OC)n1 + hydrogen atom ([H])	95.3
C-C	COc1n[c]cc(F)n1 + acetyl radical (C[C]=O)	93.2
C-O	methyl radical ([CH3]) + CC(=O)c1cc(F)nc([O])n1	80.9

**CS(=O)(=O)c1cc(Br)nc(C(F)(F)F)n1**

bond	radicals formed	bond dissociation enthalpy (kcal/mol)
C-H	CS(=O)(=O)c1[c]c(Br)nc(C(F)(F)F)n1 + hydrogen atom ([H])	118.6
C-F	CS(=O)(=O)c1cc(Br)nc([C](F)F)n1 + fluorine atom ([F])	116.1
C-H	[CH2]S(=O)(=O)c1cc(Br)nc(C(F)(F)F)n1 + hydrogen atom ([H])	105.0
C-C	CS(=O)(=O)c1cc(Br)n[c]n1 + F[C](F)F	103.0
C-Br	CS(=O)(=O)c1c[c]nc(C(F)(F)F)n1 + bromine atom ([Br])	76.9
C-S	methyl radical ([CH3]) + O=[S](=O)c1cc(Br)nc(C(F)(F)F)n1	74.7
C-S	C[S](=O)=O + FC(F)(F)c1n[c]cc(Br)n1	74.2

**CS(=O)(=O)c1cc(Br)nc(Cc2ccccc2)n1**

bond	radicals formed	bond dissociation enthalpy (kcal/mol)
C-H	CS(=O)(=O)c1[c]c(Br)nc(Cc2ccccc2)n1 + hydrogen atom ([H])	118.3
C-H	CS(=O)(=O)c1cc(Br)nc(Cc2cc[c]cc2)n1 + hydrogen atom ([H])	113.0
C-H	CS(=O)(=O)c1cc(Br)nc(Cc2[c]cccc2)n1 + hydrogen atom ([H])	113.0
C-H	CS(=O)(=O)c1cc(Br)nc(Cc2c[c]ccc2)n1 + hydrogen atom ([H])	112.7
C-H	[CH2]S(=O)(=O)c1cc(Br)nc(Cc2ccccc2)n1 + hydrogen atom ([H])	104.9
C-C	[CH2]c1nc(Br)cc(S(C)(=O)=O)n1 + phenyl radical ([c]1ccccc1)	93.8
C-C	CS(=O)(=O)c1cc(Br)n[c]n1 + benzyl radical ([CH2]c1ccccc1)	92.8
C-H	CS(=O)(=O)c1cc(Br)nc([CH]c2ccccc2)n1 + hydrogen atom ([H])	82.2
C-Br	CS(=O)(=O)c1c[c]nc(Cc2ccccc2)n1 + bromine atom ([Br])	76.7
C-S	C[S](=O)=O + Brc1c[c]nc(Cc2ccccc2)n1	74.4
C-S	methyl radical ([CH3]) + O=[S](=O)c1cc(Br)nc(Cc2ccccc2)n1	73.8

**CS(=O)(=O)c1cc(C(F)(F)F)nc(Br)n1**

bond	radicals formed	bond dissociation enthalpy (kcal/mol)
C-H	CS(=O)(=O)c1[c]c(C(F)(F)F)nc(Br)n1 + hydrogen atom ([H])	119.1
C-F	CS(=O)(=O)c1cc([C](F)F)nc(Br)n1 + fluorine atom ([F])	115.6
C-H	[CH2]S(=O)(=O)c1cc(C(F)(F)F)nc(Br)n1 + hydrogen atom ([H])	105.0
C-C	CS(=O)(=O)c1c[c]nc(Br)n1 + F[C](F)F	101.4
C-Br	CS(=O)(=O)c1cc(C(F)(F)F)n[c]n1 + bromine atom ([Br])	78.0
C-S	methyl radical ([CH3]) + O=[S](=O)c1cc(C(F)(F)F)nc(Br)n1	74.6
C-S	C[S](=O)=O + FC(F)(F)c1c[c]nc(Br)n1	73.6

**CS(=O)(=O)c1cc(CO)nc(-c2ccccc2)n1**

bond	radicals formed	bond dissociation enthalpy (kcal/mol)
C-C	CS(=O)(=O)c1cc(CO)n[c]n1 + phenyl radical ([c]1ccccc1)	119.4
C-H	CS(=O)(=O)c1[c]c(CO)nc(-c2ccccc2)n1 + hydrogen atom ([H])	117.5
C-H	CS(=O)(=O)c1cc(CO)nc(-c2[c]cccc2)n1 + hydrogen atom ([H])	113.5
C-H	CS(=O)(=O)c1cc(CO)nc(-c2c[c]ccc2)n1 + hydrogen atom ([H])	113.0
C-H	CS(=O)(=O)c1cc(CO)nc(-c2cc[c]cc2)n1 + hydrogen atom ([H])	113.0
O-H	CS(=O)(=O)c1cc(C[O])nc(-c2ccccc2)n1 + hydrogen atom ([H])	106.8
C-H	[CH2]S(=O)(=O)c1cc(CO)nc(-c2ccccc2)n1 + hydrogen atom ([H])	104.8
C-C	CS(=O)(=O)c1c[c]nc(-c2ccccc2)n1 + [CH2]O	97.2
C-O	[CH2]c1cc(S(C)(=O)=O)nc(-c2ccccc2)n1 + hydroxyl radical ([OH])	84.6
C-H	CS(=O)(=O)c1cc([CH]O)nc(-c2ccccc2)n1 + hydrogen atom ([H])	78.3
C-S	C[S](=O)=O + OCc1c[c]nc(-c2ccccc2)n1	74.7
C-S	methyl radical ([CH3]) + O=[S](=O)c1cc(CO)nc(-c2ccccc2)n1	73.3